Calculated vibrations of N#Cc1ccc(/C=C\[C@@H]2C[C@@H]2C(N)=O)cc1, C13H12N2O (isolated molecules, harmonic)

Vibrational wavenumbers, cm⁻¹: 16, 36, 50, 70, 99, 122, 131, 152, 212, 233, 263, 325, 330, 404, 412, 426, 432, 527, 547, 567, 577, 625, 639, 658, 713, 723, 754, 782, 810, 822, 843, 857, 873, 893, 939, 980, 993, 996, 1010, 1040, 1066, 1084, 1120, 1128, 1130, 1159, 1196, 1218, 1223, 1232, 1272, 1295, 1318, 1340, 1356, 1433, 1454, 1463, 1493, 1546, 1599, 1628, 1656, 1689, 1758, 2279, 3148, 3159, 3167, 3179, 3186, 3194, 3198, 3209, 3210, 3249, 3614, 3756
Zero-point energy: 139.1 kcal/mol
Entropy at 298.15 K (vibrations below 60 cm^-1 counted as 60): 514.5 J/(mol K)
Rotational constants (GHz): 1.279, 0.221, 0.207